Acidities (calculated, gas phase, 298.15 K, ±0.5 kcal/mol):

CNC1CCSC1OC:

ion formed	atom	deprotonation enthalpy (kcal/mol)
C[N-]C1CCSC1OC	N	383.7

C#Cc1cnc(C(C)(C)C)cn1:

ion formed	atom	deprotonation enthalpy (kcal/mol)
[C-]#Cc1cnc(C(C)(C)C)cn1	C	364.5

CC(=O)OCC(=O)C(=O)CN:

ion formed	atom	deprotonation enthalpy (kcal/mol)
CC(=O)OCC(=O)C(=O)[CH-]N	C	342.7
CC(=O)O[CH-]C(=O)C(=O)CN	C	345.2
[CH2-]C(=O)OCC(=O)C(=O)CN	C	357.3
CC(=O)OCC(=O)C(=O)C[NH-]	N	368.1

OCCCc1cccc(Br)c1:

ion formed	atom	deprotonation enthalpy (kcal/mol)
[O-]CCCc1cccc(Br)c1	O	366.7

CC(CC(C)(C)C)CS(C)(=O)=O:

ion formed	atom	deprotonation enthalpy (kcal/mol)
[CH2-]S(=O)(=O)CC(C)CC(C)(C)C	C	364.7
CC([CH-]S(C)(=O)=O)CC(C)(C)C	C	364.7

CC(C)(S)CS(C)(=O)=O:

ion formed	atom	deprotonation enthalpy (kcal/mol)
CC(C)([S-])CS(C)(=O)=O	S	338.0
CC(C)(S)[CH-]S(C)(=O)=O	C	358.6
[CH2-]S(=O)(=O)CC(C)(C)S	C	360.3